Relaxed molecules: calculated positions (Å); atoms in the order of the SMILES, hydrogens last

# C=C(CO/C=C/c1cccs1)OC(F)(F)F

Double bonds: C1=C2, C5=C6
Aromatic bonds: C7:C8, C7:S11, C8:C9, C9:C10, C10:S11

C5=C6 E: O4 and C7 on opposite sides

C1: at (-1.551, -2.438, 2.229)
C2: at (-1.487, -2.159, 0.936)
C3: at (-0.730, -1.035, 0.307)
O4: at (-0.078, -0.303, 1.315)
C5: at (0.658, 0.755, 0.897)
C6: at (0.828, 1.177, -0.364)
C7: at (1.639, 2.327, -0.728)
C8: at (1.837, 2.808, -1.997)
C9: at (2.679, 3.952, -2.040)
C10: at (3.109, 4.326, -0.801)
S11: at (2.494, 3.290, 0.421)
O12: at (-2.106, -2.847, -0.103)
C13: at (-2.872, -3.926, 0.160)
F14: at (-3.326, -4.373, -0.995)
F15: at (-3.913, -3.637, 0.936)
F16: at (-2.190, -4.906, 0.750)
H17: at (-1.009, -1.797, 2.903)
H18: at (-2.115, -3.265, 2.626)
H19: at (-0.005, -1.440, -0.407)
H20: at (-1.425, -0.395, -0.246)
H21: at (1.119, 1.250, 1.740)
H22: at (0.356, 0.666, -1.192)
H23: at (1.391, 2.351, -2.868)
H24: at (2.951, 4.472, -2.944)
H25: at (3.752, 5.147, -0.536)

# CC(=O)OCOC(=O)/C=C/Cc1ccccc1

Double bonds: C2=O3, C7=O8, C9=C10
Aromatic bonds: C12:C13, C12:C17, C13:C14, C14:C15, C15:C16, C16:C17

C9=C10 E: C7 and C11 on opposite sides

C1: at (5.171, 0.459, -1.399)
C2: at (4.278, 1.138, -0.408)
O3: at (3.860, 2.259, -0.487)
O4: at (3.989, 0.297, 0.621)
C5: at (3.096, 0.804, 1.590)
O6: at (1.763, 0.628, 1.165)
C7: at (1.230, -0.601, 1.406)
O8: at (1.823, -1.482, 1.970)
C9: at (-0.149, -0.665, 0.887)
C10: at (-0.858, -1.786, 1.034)
C11: at (-2.268, -1.995, 0.565)
C12: at (-2.878, -0.807, -0.123)
C13: at (-2.816, -0.678, -1.509)
C14: at (-3.348, 0.440, -2.144)
C15: at (-3.947, 1.445, -1.395)
C16: at (-4.014, 1.326, -0.011)
C17: at (-3.483, 0.207, 0.619)
H18: at (4.609, -0.328, -1.898)
H19: at (6.010, -0.007, -0.889)
H20: at (5.517, 1.182, -2.129)
H21: at (3.233, 1.872, 1.709)
H22: at (3.284, 0.236, 2.493)
H23: at (-0.542, 0.216, 0.401)
H24: at (-0.381, -2.621, 1.536)
H25: at (-2.279, -2.860, -0.103)
H26: at (-2.873, -2.279, 1.429)
H27: at (-2.348, -1.459, -2.096)
H28: at (-3.294, 0.523, -3.220)
H29: at (-4.362, 2.314, -1.887)
H30: at (-4.482, 2.105, 0.577)
H31: at (-3.535, 0.118, 1.697)

# N[C@](O)([SiH3])CCC(=O)O

Double bond: C7=O8

N1: at (0.415, -1.177, 2.044)
C2: at (0.469, -0.268, 0.919)
O3: at (1.431, -0.635, -0.076)
Si4: at (1.083, 1.402, 1.593)
C5: at (-0.941, -0.197, 0.327)
C6: at (-1.029, 0.531, -1.006)
C7: at (-0.658, -0.330, -2.181)
O8: at (-0.338, -1.494, -2.141)
O9: at (-0.746, 0.347, -3.338)
H10: at (0.027, -2.071, 1.763)
H11: at (1.346, -1.345, 2.402)
H12: at (1.054, -1.337, -0.621)
H13: at (0.080, 1.949, 2.527)
H14: at (1.297, 2.366, 0.496)
H15: at (2.355, 1.167, 2.301)
H16: at (-1.310, -1.219, 0.194)
H17: at (-1.596, 0.283, 1.054)
H18: at (-2.046, 0.882, -1.191)
H19: at (-0.393, 1.417, -1.035)
H20: at (-0.498, -0.272, -4.036)

# COC(=O)C/C(CC#N)=N\O

Double bonds: C3=O4, C6=N10
Triple bond: C8#N9

C6=N10 Z: C5 and O11 on the same side

C1: at (2.534, -1.336, -1.752)
O2: at (1.902, -0.190, -1.166)
C3: at (0.768, -0.455, -0.513)
O4: at (0.299, -1.559, -0.396)
C5: at (0.151, 0.814, 0.026)
C6: at (-0.931, 0.521, 1.017)
C7: at (-2.250, -0.023, 0.539)
C8: at (-2.858, 0.852, -0.465)
N9: at (-3.299, 1.557, -1.269)
N10: at (-0.833, 0.668, 2.281)
O11: at (0.435, 1.116, 2.661)
H12: at (3.434, -0.961, -2.222)
H13: at (1.875, -1.791, -2.487)
H14: at (2.773, -2.066, -0.984)
H15: at (-0.268, 1.357, -0.825)
H16: at (0.926, 1.433, 0.465)
H17: at (-2.085, -1.002, 0.088)
H18: at (-2.922, -0.133, 1.387)
H19: at (0.345, 1.195, 3.614)

# COP(=O)(OC)OCCCCO

Double bond: P3=O4

C1: at (-2.342, -1.898, 1.352)
O2: at (-2.059, -1.297, 0.082)
P3: at (-0.589, -0.938, -0.319)
O4: at (-0.525, -0.292, -1.625)
O5: at (0.262, -2.265, -0.218)
C6: at (0.345, -3.108, -1.377)
O7: at (-0.088, -0.135, 0.928)
C8: at (1.297, 0.266, 1.070)
C9: at (1.718, 1.371, 0.124)
C10: at (0.992, 2.702, 0.298)
C11: at (-0.394, 2.771, -0.336)
O12: at (-0.355, 2.542, -1.729)
H13: at (-1.736, -2.791, 1.492)
H14: at (-3.394, -2.162, 1.336)
H15: at (-2.145, -1.187, 2.149)
H16: at (1.070, -3.880, -1.141)
H17: at (-0.623, -3.561, -1.583)
H18: at (0.669, -2.528, -2.236)
H19: at (1.373, 0.593, 2.105)
H20: at (1.917, -0.620, 0.935)
H21: at (2.785, 1.520, 0.312)
H22: at (1.631, 1.033, -0.909)
H23: at (1.598, 3.484, -0.162)
H24: at (0.909, 2.944, 1.362)
H25: at (-0.793, 3.775, -0.188)
H26: at (-1.079, 2.073, 0.152)
H27: at (-0.444, 1.590, -1.871)

# CC(=O)OCC(=O)N(C)CCN

Double bonds: C2=O3, C6=O7

C1: at (-0.380, 0.435, -4.027)
C2: at (-0.520, 0.176, -2.561)
O3: at (-0.996, 0.936, -1.755)
O4: at (-0.027, -1.033, -2.232)
C5: at (0.032, -1.263, -0.833)
C6: at (1.067, -0.322, -0.210)
O7: at (1.877, 0.247, -0.921)
N8: at (1.045, -0.189, 1.141)
C9: at (2.006, 0.706, 1.758)
C10: at (0.057, -0.793, 2.022)
C11: at (-1.080, 0.147, 2.389)
N12: at (-1.954, 0.363, 1.244)
H13: at (-1.014, 1.266, -4.313)
H14: at (-0.624, -0.456, -4.599)
H15: at (0.662, 0.685, -4.220)
H16: at (0.361, -2.293, -0.719)
H17: at (-0.951, -1.135, -0.389)
H18: at (2.414, 0.235, 2.651)
H19: at (2.800, 0.904, 1.047)
H20: at (1.544, 1.653, 2.041)
H21: at (-0.352, -1.691, 1.564)
H22: at (0.581, -1.101, 2.930)
H23: at (-0.659, 1.068, 2.811)
H24: at (-1.665, -0.329, 3.178)
H25: at (-1.478, 0.852, 0.493)
H26: at (-2.745, 0.934, 1.505)

# C=C(C)C(=O)CC(F)F

Double bonds: C1=C2, C4=O5

C1: at (-1.827, -0.039, -0.879)
C2: at (-0.882, -0.819, -0.339)
C3: at (-1.036, -2.297, -0.165)
C4: at (0.419, -0.251, 0.108)
O5: at (1.294, -0.985, 0.523)
C6: at (0.656, 1.245, 0.010)
C7: at (1.879, 1.662, 0.779)
F8: at (2.163, 2.963, 0.493)
F9: at (1.627, 1.598, 2.112)
H10: at (-2.762, -0.460, -1.220)
H11: at (-1.696, 1.025, -1.001)
H12: at (-0.926, -2.571, 0.883)
H13: at (-0.258, -2.830, -0.709)
H14: at (-2.010, -2.623, -0.521)
H15: at (0.793, 1.514, -1.039)
H16: at (-0.194, 1.809, 0.389)
H17: at (2.761, 1.062, 0.573)

# O=C1N[C@H](C(F)(F)F)[C@H]1c1cccs1

Double bond: O1=C2
Aromatic bonds: C10:C11, C10:S14, C11:C12, C12:C13, C13:S14

C4 [C@H]: H16, C5, C9 anticlockwise seen from N3

O1: at (0.934, 2.575, -0.894)
C2: at (0.261, 1.592, -1.012)
N3: at (-0.126, 0.851, -2.101)
C4: at (-0.787, -0.190, -1.335)
C5: at (-2.249, -0.362, -1.667)
F6: at (-2.812, -1.237, -0.829)
F7: at (-2.929, 0.781, -1.581)
F8: at (-2.404, -0.830, -2.911)
C9: at (-0.475, 0.631, -0.050)
C10: at (0.382, -0.014, 0.981)
C11: at (1.684, 0.271, 1.287)
C12: at (2.193, -0.552, 2.330)
C13: at (1.269, -1.443, 2.793)
S14: at (-0.226, -1.286, 1.971)
H15: at (0.139, 0.900, -3.070)
H16: at (-0.307, -1.167, -1.368)
H17: at (-1.369, 1.087, 0.374)
H18: at (2.240, 1.054, 0.795)
H19: at (3.197, -0.483, 2.719)
H20: at (1.383, -2.180, 3.569)